Computed reaction energies (isolated molecules, 298.15 K, ±0.03 eV)

reaction: ΔH (eV)
NCN1CC(C2CC2)CC1=O + hydrogen ([H][H]) = CCCC1CC(=O)N(CN)C1: -1.543
NCN1CC(C2CC2)CC1=O + chlorine (ClCl) = NCN1CC(Cl)(C2CC2)CC1=O + hydrogen chloride (Cl): -1.327
NCN1CC(C2CC2)CC1=O + hydrogen ([H][H]) = CC(C)C1CC(=O)N(CN)C1: -1.640
NCN1CC(C2CC2)CC1=O + chlorine (ClCl) = NCN1CC(C2(Cl)CC2)CC1=O + hydrogen chloride (Cl): -1.305